# Calculated proton affinities of C=CN(C)COC(C)=O (gas phase, 298.15 K, from a machine-learned potential, ±0.5 kcal/mol)

ion formed: atom; proton affinity (kcal/mol)
C=C[NH+](C)COC(C)=O: N; 217.8